**Calculated enthalpies of isomers of C13H17ClF3N3S (isolated molecules, 298.15 K, ±0.3 kcal/mol)**

| isomer | ΔH relative to the lowest isomer listed (kcal/mol) |
| --- | --- |
| NC[C@]12CC[C@@]1(CCc1cnsn1)[C@H](F)[C@](Cl)(C(F)F)C2 | 0.0 |
| NC[C@]12CC[C@]1(CCc1cnsn1)[C@@H](F)[C@@](Cl)(C(F)F)C2 | 35.8 |
| NC[C@]12CC[C@]1(CCc1cnsn1)[C@H](F)[C@@](Cl)(C(F)F)C2 | 36.9 |